Reaction energies (calculated, gas phase, 298.15 K, machine-learned potential, ±0.03 eV):

reaction: type, heat of reaction (eV)
C#CCC1CCC(=O)N1 + ClCl ⇌ C#CCC1(Cl)CCC(=O)N1 + Cl: chlorination of a saturated carbon, -1.434
C#CCC1CCC(=O)N1 + C ⇌ C#CC + CC1CCC(=O)N1: exchange of groups with methane, 0.096
C=CC1CCC(=O)N1 + ClCl ⇌ C=CC1NC(=O)CC1Cl + Cl: chlorination of a saturated carbon, -1.260
C=CC1CCC(=O)N1 + C=CC=C ⇌ O=C1CCC(C2CC=CCC2)N1: Diels-Alder reaction with 1,3-butadiene, -1.731
CC(=O)CC1CCC(=O)N1 + C ⇌ CC=O + CCC1CCC(=O)N1: exchange of groups with methane, 0.462
CC(=O)CC1CCC(=O)N1 + ClCl ⇌ CC(=O)CC1CC(Cl)C(=O)N1 + Cl: chlorination of a saturated carbon, -1.187
CC(=O)NC1CCC(=O)N1 + ClCl ⇌ CC(=O)NC1NC(=O)CC1Cl + Cl: chlorination of a saturated carbon, -1.280
CC(=O)NC1CCC(=O)N1 + C ⇌ CC + O=CNC1CCC(=O)N1: exchange of groups with methane, 0.403
CC(=O)OC1CCC(=O)N1 + ClCl ⇌ CC(=O)OC1CC(Cl)C(=O)N1 + Cl: chlorination of a saturated carbon, -1.118
CC(=O)OC1CCC(=O)N1 + O ⇌ CC(=O)O + O=C1CCC(O)N1: hydrolysis of the C(=O)-O bond, 0.210
CC(C)C1CCC(=O)N1 + ClCl ⇌ CC(CCl)C1CCC(=O)N1 + Cl: chlorination of a saturated carbon, -1.230
CC(C)C1CCC(=O)N1 + C ⇌ CC1CCC(=O)N1 + CCC: exchange of groups with methane, 0.189